Conformers (calculated, gas phase, atoms numbered as in the SMILES, hydrogens last, from a machine-learned potential, ±0.1 kcal/mol):

**NS(=O)(=O)[C@@](O)(c1ccccc1)c1ccnnc1**

| conformer | shape | ΔE (kcal/mol) |
| --- | --- | --- |
| 1 | H19-N1-S2-O3 179°; N1-S2-C5-O6 -62°; S2-C5-O6-H21 -61°; S2-C5-C7-C8 73°; S2-C5-C13-C14 -9° | 0.00 |
| 2 | H19-N1-S2-O3 -43°; N1-S2-C5-O6 58°; S2-C5-O6-H21 67°; S2-C5-C7-C8 -155°; S2-C5-C13-C14 -73° | 0.52 |
| 3 | H19-N1-S2-O3 -43°; N1-S2-C5-O6 59°; S2-C5-O6-H21 68°; S2-C5-C7-C8 13°; S2-C5-C13-C14 108° | 1.08 |
| 4 | H19-N1-S2-O3 3°; N1-S2-C5-O6 59°; S2-C5-O6-H21 67°; S2-C5-C7-C8 -164°; S2-C5-C13-C14 -80° | 1.48 |
| 5 | H19-N1-S2-O3 2°; N1-S2-C5-O6 -64°; S2-C5-O6-H21 -59°; S2-C5-C7-C8 76°; S2-C5-C13-C14 -1° | 1.50 |

**NS(=O)(=O)[C@@H](O)[C@@](Sc1nnns1)(C(=O)CBr)c1nnon1**

| conformer | shape | ΔE (kcal/mol) |
| --- | --- | --- |
| 1 | H23-N1-S2-O3 179°; N1-S2-C5-O6 -19°; S2-C5-O6-H26 78°; S2-C5-C7-S8 -159°; C5-C7-S8-C9 -63°; hydrogen bond O6-H···O15 2.12 Å | 0.00 |
| 2 | H23-N1-S2-O3 -5°; N1-S2-C5-O6 48°; S2-C5-O6-H26 -59°; S2-C5-C7-S8 63°; C5-C7-S8-C9 169° | 0.91 |
| 3 | H23-N1-S2-O3 -150°; N1-S2-C5-O6 107°; S2-C5-O6-H26 52°; S2-C5-C7-S8 -163°; C5-C7-S8-C9 -71°; hydrogen bond O6-H···O15 2.26 Å | 1.58 |
| 4 | H23-N1-S2-O3 -24°; N1-S2-C5-O6 141°; S2-C5-O6-H26 -39°; S2-C5-C7-S8 -160°; C5-C7-S8-C9 -62°; hydrogen bond O6-H···O4 2.07 Å | 1.86 |
| 5 | H23-N1-S2-O3 -143°; N1-S2-C5-O6 -178°; S2-C5-O6-H26 -60°; S2-C5-C7-S8 -150°; C5-C7-S8-C9 -60° | 3.09 |

**NS(=O)(=O)[C@@H](O)[C@](Sc1nnns1)(C(=O)CBr)c1nnon1**

| conformer | shape | ΔE (kcal/mol) |
| --- | --- | --- |
| 1 | H23-N1-S2-O3 51°; N1-S2-C5-O6 53°; S2-C5-O6-H26 147°; S2-C5-C7-S8 -61°; C5-C7-S8-C9 -168°; hydrogen bond O6-H···O15 1.87 Å | 0.00 |
| 2 | H23-N1-S2-O3 145°; N1-S2-C5-O6 -23°; S2-C5-O6-H26 61°; S2-C5-C7-S8 65°; C5-C7-S8-C9 137°; hydrogen bond O6-H···O15 2.14 Å | 0.90 |
| 3 | H23-N1-S2-O3 11°; N1-S2-C5-O6 -24°; S2-C5-O6-H26 59°; S2-C5-C7-S8 64°; C5-C7-S8-C9 140°; hydrogen bond O6-H···O15 2.13 Å | 1.81 |
| 4 | H23-N1-S2-O3 14°; N1-S2-C5-O6 -27°; S2-C5-O6-H26 66°; S2-C5-C7-S8 172°; C5-C7-S8-C9 85° | 1.90 |
| 5 | H23-N1-S2-O3 -27°; N1-S2-C5-O6 128°; S2-C5-O6-H26 -15°; S2-C5-C7-S8 -163°; C5-C7-S8-C9 -60°; hydrogen bond O6-H···O4 1.97 Å | 2.85 |

**NS(=O)(=O)[C@@H](O)C1C[C@@H]2COC[C@H]2C1**

| conformer | shape | ΔE (kcal/mol) |
| --- | --- | --- |
| 1 | H15-N1-S2-O3 52°; N1-S2-C5-O6 64°; S2-C5-O6-H18 58°; S2-C5-C7-C8 177° | 0.00 |
| 2 | H15-N1-S2-O3 10°; N1-S2-C5-O6 68°; S2-C5-O6-H18 56°; S2-C5-C7-C8 -62° | 0.11 |
| 3 | H15-N1-S2-O3 55°; N1-S2-C5-O6 58°; S2-C5-O6-H18 63°; S2-C5-C7-C8 -167° | 0.36 |
| 4 | H15-N1-S2-O3 174°; N1-S2-C5-O6 -64°; S2-C5-O6-H18 -54°; S2-C5-C7-C8 69°; hydrogen bond O6-H···O3 2.30 Å | 0.39 |
| 5 | H15-N1-S2-O3 6°; N1-S2-C5-O6 165°; S2-C5-O6-H18 -52°; S2-C5-C7-C8 173° | 0.73 |